## Computed conformers (gas phase, atoms numbered as in the SMILES, hydrogens last, from a machine-learned potential, ±0.1 kcal/mol)

### C[Si](C)(C)C(=O)/C=C/CO

conformer,shape,energy above the lowest (kcal/mol)
1,C1-Si2-C5-O6 0°; Si2-C5-C7-C8 0°; C7-C8-C9-O10 123°; C8-C9-O10-H24 -61°,0.00
2,C1-Si2-C5-O6 118°; Si2-C5-C7-C8 0°; C7-C8-C9-O10 0°; C8-C9-O10-H24 -180°,0.56
3,C1-Si2-C5-O6 58°; Si2-C5-C7-C8 -172°; C7-C8-C9-O10 4°; C8-C9-O10-H24 64°,0.68
4,C1-Si2-C5-O6 120°; Si2-C5-C7-C8 180°; C7-C8-C9-O10 0°; C8-C9-O10-H24 180°,0.82
5,C1-Si2-C5-O6 120°; Si2-C5-C7-C8 179°; C7-C8-C9-O10 -124°; C8-C9-O10-H24 56°,1.52

### C[Si](C)(C)C(=O)/C=C\CO

conformer,shape,energy above the lowest (kcal/mol)
1,C1-Si2-C5-O6 -59°; Si2-C5-C7-C8 -158°; C7-C8-C9-O10 -69°; C8-C9-O10-H24 70°; hydrogen bond O10-H···O6 1.94 Å,0.00
2,C1-Si2-C5-O6 113°; Si2-C5-C7-C8 153°; C7-C8-C9-O10 72°; C8-C9-O10-H24 -70°; hydrogen bond O10-H···O6 1.97 Å,0.06
3,C1-Si2-C5-O6 94°; Si2-C5-C7-C8 -156°; C7-C8-C9-O10 -72°; C8-C9-O10-H24 70°; hydrogen bond O10-H···O6 1.97 Å,0.14
4,C1-Si2-C5-O6 123°; Si2-C5-C7-C8 178°; C7-C8-C9-O10 -178°; C8-C9-O10-H24 -180°,1.43
5,C1-Si2-C5-O6 -121°; Si2-C5-C7-C8 171°; C7-C8-C9-O10 -170°; C8-C9-O10-H24 75°,2.11